**Isomers (computed, gas phase, 298.15 K)**

C6H10O3 (±1.7 kJ/mol):

isomer: relative enthalpy (kJ/mol)
- C=CC(O)(O)CC(C)=O: 0
- C=C(C)CC(O)(O)C=O: 27
- CC#CCC(O)(O)OC: 118
- C#CCC(O)(O)CCO: 120
- CC#CC(O)(O)CCO: 127
- C#CCC(O)(OC)OC: 182

C14H14O (±1 kJ/mol):

- C#C/C=C(\c1ccc(OC)cc1)C1CC1: 0
- C#C/C=C(/c1ccc(OC)cc1)C1CC1: 0

C8H17P (±0.8 kJ/mol):

- C[C@@H]1CC[C@H](P(C)C)C1: 0
- C[C@@H]1CC[C@@H](P(C)C)C1: 0

C15H16N4O5 (±4 kJ/mol):

- CCOc1cc(NO)nc(C(=O)OC)c1CC(=O)c1ccnnc1: 0
- CC(=O)Nc1cccc(OCCCC(=O)n2ccnc2[N+](=O)[O-])c1: 2
- CN(c1cc(/C=N\O)ccc1CO)c1nc(O/C=N\O)ccc1O: 86

C10H16FN5O2 (±1.2 kJ/mol):

- CNc1c(F)nc(C(N)=O)n1/C(=N\O)C(C)(C)C: 0
- CNc1c(F)nc(C(N)=O)n1/C(=N/O)C(C)(C)C: 8

C14H21ClN4OSSi (±1.3 kJ/mol):

- CN1C[C@@H]([Si](C)(C)C)[C@H](COc2csnc2Cl)c2nc[nH]c21: 0
- CN1C[C@@H]([Si](C)(C)C)[C@@H](COc2csnc2Cl)c2nc[nH]c21: 4

C6H12O3S2 (±0.9 kJ/mol):

- CS[C@@H]1C[C@@H](S(C)(=O)=O)CO1: 0
- CS[C@@H]1C[C@H](S(C)(=O)=O)CO1: 5

C7H11NO (±0.8 kJ/mol):

- CC#C/C=C(/O)CCN: 0
- CC#C/C=C(\O)CCN: 1